Calculated conformers (gas phase, atoms numbered as in the SMILES, hydrogens last, ±0.4 kJ/mol):

N#CC1=CCC[C@@H]1[C@H]1CO1:

conformer  shape              ΔE (kJ/mol)
1          C6-C7-C8-C9 -129°  0.0
2          C6-C7-C8-C9 -25°   3.2
3          C6-C7-C8-C9 -133°  6.0
4          C6-C7-C8-C9 91°    6.1
5          C6-C7-C8-C9 -41°   6.1

COC(=O)CSCc1ccc(C)cc1:

conformer  shape                                                                                    ΔE (kJ/mol)
1          C1-O2-C3-O4 3°; O2-C3-C5-S6 96°; C3-C5-S6-C7 72°; C5-S6-C7-C8 61°; S6-C7-C8-C9 72°       0.0
2          C1-O2-C3-O4 -2°; O2-C3-C5-S6 -94°; C3-C5-S6-C7 -72°; C5-S6-C7-C8 -62°; S6-C7-C8-C9 -72°  0.0
3          C1-O2-C3-O4 -1°; O2-C3-C5-S6 169°; C3-C5-S6-C7 65°; C5-S6-C7-C8 48°; S6-C7-C8-C9 -110°   4.5
4          C1-O2-C3-O4 2°; O2-C3-C5-S6 77°; C3-C5-S6-C7 -83°; C5-S6-C7-C8 -58°; S6-C7-C8-C9 108°    4.8
5          C1-O2-C3-O4 5°; O2-C3-C5-S6 61°; C3-C5-S6-C7 59°; C5-S6-C7-C8 -78°; S6-C7-C8-C9 -56°     6.7

COC(=O)C[C@@](O)(OC)c1ccc(OC)cc1:

conformer  shape                                                                                                                      ΔE (kJ/mol)
1          C1-O2-C3-O4 -1°; O2-C3-C5-C6 -134°; C3-C5-C6-O7 -61°; C5-C6-O7-H23 44°; C5-C6-O8-C9 -177°; hydrogen bond O7-H···O4 1.92 Å  0.0
2          C1-O2-C3-O4 3°; O2-C3-C5-C6 55°; C3-C5-C6-O7 -70°; C5-C6-O7-H23 46°; C5-C6-O8-C9 -179°                                     9.1
3          C1-O2-C3-O4 3°; O2-C3-C5-C6 56°; C3-C5-C6-O7 -70°; C5-C6-O7-H23 46°; C5-C6-O8-C9 -179°                                     9.7
4          C1-O2-C3-O4 1°; O2-C3-C5-C6 133°; C3-C5-C6-O7 61°; C5-C6-O7-H23 -38°; C5-C6-O8-C9 -175°; hydrogen bond O7-H···O4 1.92 Å    10.5
5          C1-O2-C3-O4 0°; O2-C3-C5-C6 139°; C3-C5-C6-O7 60°; C5-C6-O7-H23 -40°; C5-C6-O8-C9 -176°; hydrogen bond O7-H···O4 1.92 Å    11.3

O=C(C(=O)C(F)F)c1ccncc1:

conformer  shape                                                   ΔE (kJ/mol)
1          O1-C2-C3-O4 138°; C2-C3-C5-F6 -177°; O1-C2-C8-C9 -3°    0.0
2          O1-C2-C3-O4 137°; C2-C3-C5-F6 -43°; O1-C2-C8-C9 -4°     6.8
3          O1-C2-C3-O4 -108°; C2-C3-C5-F6 75°; O1-C2-C8-C9 -178°   9.2
4          O1-C2-C3-O4 -103°; C2-C3-C5-F6 107°; O1-C2-C8-C9 -178°  9.5

CP(C)C[SiH2]CF:

conformer  shape                                                     ΔE (kJ/mol)
1          C1-P2-C4-Si5 -178°; P2-C4-Si5-C6 69°; C4-Si5-C6-F7 59°    0.0
2          C1-P2-C4-Si5 -170°; P2-C4-Si5-C6 -51°; C4-Si5-C6-F7 -57°  1.3
3          C1-P2-C4-Si5 179°; P2-C4-Si5-C6 -177°; C4-Si5-C6-F7 -55°  2.3
4          C1-P2-C4-Si5 169°; P2-C4-Si5-C6 -114°; C4-Si5-C6-F7 55°   4.5
5          C1-P2-C4-Si5 52°; P2-C4-Si5-C6 -180°; C4-Si5-C6-F7 57°    7.8

C1CC[C@@]23CC[C@@H]2CCC[C@@H]3C1:

conformer  shape                                                                                                                                   ΔE (kJ/mol)
1          C5 on C4 axial; C7 on C4 equatorial; C10 on C11 equatorial; C3 on C4 equatorial; C5 on C4 axial; C6 on C7 axial; C12 on C11 equatorial  0.0
2          differs in other angles                                                                                                                 3.9
3          differs in other angles                                                                                                                 22.0
4          differs in other angles                                                                                                                 28.4